## Computed geometry (isolated molecules, Å, at the energy minimum)

### CC#CCC(=O)/C=C/C1CCC1, C11H14O

Rotational constants (GHz): 1.066, 0.527, 0.384

26
CC#CCC(=O)/C=C/C1CCC1
C 0.82 -1.70 -2.26
H 0.55 1.99 4.34
H 2.06 -0.41 -0.31
H 0.35 -2.07 -3.17
C -2.63 0.98 0.16
H 2.59 -0.92 -3.29
O -3.55 1.76 -0.02
C -0.58 -0.07 -0.78
H 1.07 0.31 4.33
C 0.47 -0.26 -1.81
C -2.56 0.17 1.45
H 0.64 -2.41 -1.45
H 2.43 0.84 -1.51
H 0.28 0.37 -2.67
H -2.56 -0.90 1.20
H -1.71 1.43 -1.74
H -0.48 -0.68 0.11
C -1.39 0.49 2.26
C 2.31 -1.28 -2.31
C -1.59 0.80 -0.87
H 1.59 1.40 3.05
C 0.76 1.14 3.70
H 3.05 -2.01 -1.97
C -0.42 0.78 2.91
C 1.95 -0.12 -1.36
H -3.48 0.38 2.00

### CC#CCC(=O)/C=C\C1CCC1, C11H14O

Rotational constants (GHz): 2.098, 0.374, 0.336

26
CC#CCC(=O)/C=C\C1CCC1
H 2.79 2.38 -0.34
H -2.52 -2.39 -0.64
H 0.30 -1.16 1.45
H 3.05 0.05 -1.69
C -2.33 -1.80 1.38
H -4.40 -0.58 3.52
C -1.75 -2.23 0.11
C 1.21 1.07 -1.07
C -0.75 -1.22 -0.46
H 1.89 2.41 -3.27
H 3.57 2.27 -2.71
C 2.00 2.40 -1.08
H -3.45 -1.77 4.40
C -2.81 -1.42 2.42
H 1.78 -0.08 -2.94
H 0.23 1.19 -1.53
C 0.26 -0.70 0.47
O -0.80 -0.93 -1.64
C 2.20 0.55 -2.16
C 1.11 0.30 0.19
H -1.21 -3.17 0.25
C -3.39 -0.96 3.68
H 1.83 0.57 0.97
C 2.54 2.03 -2.48
H 1.43 3.33 -0.97
H -2.79 -0.16 4.11

### CC#CCC(=O)/C=C/CC#N, C9H9NO

Rotational constants (GHz): 1.146, 0.700, 0.463

20
CC#CCC(=O)/C=C/CC#N
H -2.19 -1.16 2.81
C -1.71 0.84 2.49
C -0.82 -0.83 -1.43
H 3.30 0.98 0.94
H 4.25 -0.11 -0.07
C -2.40 -0.39 2.08
C -2.01 -0.86 0.71
H 4.12 1.60 -0.49
C 0.19 -0.07 -2.28
C 3.58 0.75 -0.08
N -1.15 1.80 2.79
H -2.49 -1.76 0.36
H -0.60 0.64 0.21
C -1.12 -0.26 -0.09
C 1.41 0.23 -1.54
H -3.47 -0.21 2.11
O -1.37 -1.83 -1.85
C 2.39 0.46 -0.88
H 0.39 -0.67 -3.17
H -0.29 0.86 -2.61

### CC#CCC(=O)/C=C/CCO, C9H12O2

Rotational constants (GHz): 1.117, 0.877, 0.553

23
CC#CCC(=O)/C=C/CCO
H -0.34 2.39 -1.90
H 1.13 0.66 -0.75
C 1.86 1.29 0.93
H 1.47 -2.35 0.04
H -1.88 2.93 -1.22
C 1.82 -0.09 1.60
H 2.77 1.82 1.22
O 1.88 1.20 -0.48
H -2.28 -1.48 0.87
O -0.69 -3.50 -0.76
H 2.70 -0.66 1.32
C -0.69 -2.41 -0.23
H -1.83 2.21 -2.83
H -2.73 -2.15 -0.69
H -0.36 -0.32 1.44
C -1.80 -0.25 -0.76
C 0.55 -1.85 0.34
C -1.40 2.16 -1.83
C 0.58 -0.79 1.16
C -1.61 0.84 -1.25
H 1.00 1.88 1.27
H 1.82 0.05 2.68
C -1.97 -1.58 -0.17

### CC#CCC(=O)/C=C\Oc1ccccc1, C13H12O2

Rotational constants (GHz): 1.065, 0.393, 0.338

27
CC#CCC(=O)/C=C\Oc1ccccc1
C -1.38 -0.06 2.52
C -1.13 0.01 -2.77
C -0.77 0.91 3.31
C -1.39 0.59 -1.60
H -1.97 -0.32 -3.36
C -1.29 0.00 1.13
C 0.19 -0.22 -3.40
C 1.47 -0.04 -2.59
C 1.51 -0.87 -1.39
C -0.06 1.94 2.70
H 2.56 -2.63 1.09
H -1.73 -0.77 0.51
C 1.54 -2.38 0.81
H 1.08 -1.84 1.63
C 1.52 -1.56 -0.40
H -2.41 0.67 -1.22
H 0.98 -3.30 0.65
H 0.57 2.82 0.83
O -0.44 1.16 -0.82
H 0.42 2.70 3.31
H 2.29 -0.29 -3.27
H -1.92 -0.87 2.98
C 0.02 2.02 1.32
H 1.55 1.01 -2.31
O 0.24 -0.58 -4.56
C -0.60 1.05 0.54
H -0.84 0.85 4.38